Acidities, computed (isolated molecules, 298.15 K, from a machine-learned potential, ±0.02 eV)

CCCC(=O)NCC(C)C

| ion formed | atom | deprotonation enthalpy (eV) |
| --- | --- | --- |
| CCCC(=O)[N-]CC(C)C | N | 15.557 |
| CC[CH-]C(=O)NCC(C)C | C | 16.276 |

O=C(O)c1c[nH]c(C(=O)O)n1

| ion formed | atom | deprotonation enthalpy (eV) |
| --- | --- | --- |
| O=C(O)c1c[n-]c(C(=O)O)n1 | N | 13.825 |
| O=C(O)c1c[nH]c(C(=O)[O-])n1 | O | 14.028 |
| O=C([O-])c1c[nH]c(C(=O)O)n1 | O | 14.513 |

CCC1CCNS1

| ion formed | atom | deprotonation enthalpy (eV) |
| --- | --- | --- |
| CCC1CC[N-]S1 | N | 16.299 |

CCNC(=O)OCC(C)(C)C

| ion formed | atom | deprotonation enthalpy (eV) |
| --- | --- | --- |
| CC[N-]C(=O)OCC(C)(C)C | N | 15.590 |

N#Cc1cnc(OC(=O)C2CCCC(F)N2)[nH]1

| ion formed | atom | deprotonation enthalpy (eV) |
| --- | --- | --- |
| N#Cc1cnc(OC(=O)C2CCCC(F)N2)[n-]1 | N | 13.883 |
| N#Cc1cnc(OC(=O)[C-]2CCCC(F)N2)[nH]1 | C | 14.698 |